Vibrations (computed, gas phase, harmonic)

O=C1OC[C@@H](C(F)(F)F)[C@@H]1c1ccc(F)cc1, C11H8F4O2

Harmonic vibrations (cm^-1): 32, 34, 49, 77, 117, 138, 173, 194, 248, 260, 327, 362, 404, 414, 421, 455, 512, 532, 550, 588, 613, 638, 647, 710, 714, 732, 818, 827, 840, 871, 883, 923, 956, 974, 977, 1035, 1082, 1095, 1114, 1121, 1156, 1180, 1182, 1219, 1223, 1236, 1271, 1276, 1296, 1300, 1324, 1334, 1371, 1397, 1443, 1455, 1534, 1557, 1646, 1662, 1860, 3048, 3072, 3088, 3153, 3180, 3184, 3218, 3219
Zero-point energy: 463.8 kJ/mol
Entropy at 298.15 K (vibrations below 60 cm^-1 counted as 60): 498.4 J/(mol K)
Rotational constants (GHz): 0.721, 0.319, 0.248

O=C1OC[C@@H](C(F)(F)F)[C@@H]1c1ccccc1, C11H9F3O2

Harmonic vibrations (cm^-1): 33, 35, 58, 84, 127, 147, 179, 250, 253, 280, 335, 408, 411, 446, 495, 533, 556, 610, 627, 630, 658, 708, 713, 717, 766, 855, 863, 876, 917, 935, 976, 987, 1008, 1020, 1052, 1083, 1094, 1104, 1120, 1156, 1175, 1180, 1205, 1219, 1223, 1236, 1276, 1297, 1300, 1331, 1354, 1380, 1397, 1444, 1491, 1533, 1537, 1636, 1657, 1859, 3049, 3071, 3088, 3152, 3172, 3176, 3189, 3200, 3210
Zero-point energy: 485.3 kJ/mol
Entropy at 298.15 K (vibrations below 60 cm^-1 counted as 60): 481.8 J/(mol K)
Rotational constants (GHz): 0.746, 0.441, 0.320

O=C1OC[C@@H](C(F)(F)F)[C@H]1c1ccco1, C9H7F3O3

Harmonic vibrations (cm^-1): 53, 64, 70, 76, 143, 165, 205, 245, 293, 305, 343, 431, 497, 532, 547, 601, 608, 627, 677, 724, 752, 792, 793, 832, 852, 888, 893, 907, 961, 992, 1021, 1033, 1084, 1096, 1108, 1164, 1167, 1177, 1216, 1228, 1246, 1255, 1268, 1285, 1317, 1360, 1410, 1425, 1437, 1532, 1549, 1650, 1863, 3022, 3074, 3123, 3153, 3265, 3282, 3295
Zero-point energy: 406.5 kJ/mol
Entropy at 298.15 K (vibrations below 60 cm^-1 counted as 60): 463.8 J/(mol K)
Rotational constants (GHz): 0.889, 0.593, 0.435

O=C1OC[C@@H](C(F)F)[C@@H]1C(F)F, C6H6F4O2

Harmonic vibrations (cm^-1): 44, 74, 81, 121, 145, 189, 197, 258, 338, 369, 486, 531, 554, 586, 651, 681, 721, 765, 889, 934, 974, 1002, 1078, 1089, 1106, 1132, 1149, 1175, 1194, 1213, 1238, 1265, 1302, 1365, 1377, 1397, 1405, 1415, 1433, 1447, 1534, 1854, 3074, 3086, 3097, 3126, 3135, 3164
Zero-point energy: 331.6 kJ/mol
Entropy at 298.15 K (vibrations below 60 cm^-1 counted as 60): 433.3 J/(mol K)
Rotational constants (GHz): 1.177, 0.790, 0.575

O=C1OC[C@@H](C(F)F)[C@H]1C(F)F, C6H6F4O2

Harmonic vibrations (cm^-1): 69, 89, 95, 131, 153, 162, 216, 301, 342, 362, 435, 501, 546, 571, 643, 683, 711, 828, 857, 914, 992, 1040, 1071, 1093, 1112, 1128, 1151, 1174, 1200, 1209, 1248, 1259, 1313, 1335, 1360, 1399, 1404, 1413, 1427, 1464, 1532, 1852, 3076, 3086, 3119, 3126, 3135, 3164
Zero-point energy: 331.9 kJ/mol
Entropy at 298.15 K (vibrations below 60 cm^-1 counted as 60): 428.1 J/(mol K)
Rotational constants (GHz): 1.297, 0.801, 0.607

O=C1OC[C@@H](C(F)F)[C@@H]1CCl, C6H7ClF2O2

Harmonic vibrations (cm^-1): 40, 79, 91, 128, 158, 196, 231, 271, 326, 390, 537, 560, 570, 645, 706, 727, 782, 847, 921, 950, 977, 1066, 1080, 1100, 1126, 1158, 1168, 1186, 1218, 1259, 1264, 1294, 1332, 1367, 1377, 1402, 1425, 1439, 1496, 1534, 1846, 3059, 3071, 3087, 3096, 3143, 3162, 3169
Zero-point energy: 347.3 kJ/mol
Entropy at 298.15 K (vibrations below 60 cm^-1 counted as 60): 426.5 J/(mol K)
Rotational constants (GHz): 0.959, 0.905, 0.522